Calculated bonds broken and formed (gas phase, 298.15 K, bond dissociation enthalpies in kcal/mol, ±0.6 kcal/mol)

CC(=N)OCc1ccccc1 + hydrogen ([H][H]) -> CC(=N)O + toluene (Cc1ccccc1): ΔH -19.4 kcal/mol
  broken: O-C in CC(=N)OCc1ccccc1 66.8, H-H in hydrogen ([H][H]) 104.1
  formed: O-H in CC(=N)O 100.8, C-H in toluene (Cc1ccccc1) 89.5

CC(=O)CCOC(=N)CC(=O)O + water (O) -> O=C(O)CO + CC(=O)CCOC=N: ΔH 16.5 kcal/mol
  broken: C-C in CC(=O)CCOC(=N)CC(=O)O 89.2, O-H in water (O) 118.6
  formed: C-O in O=C(O)CO 90.6, C-H in CC(=O)CCOC=N 100.7

CC(=O)NCC(=N)OCC1CO1 + hydrogen sulfide (S) -> mercaptooxirane (SC1CO1) + COC(=N)CNC(C)=O: ΔH 7.5 kcal/mol
  broken: C-C in CC(=O)NCC(=N)OCC1CO1 95.1, S-H in hydrogen sulfide (S) 90.9
  formed: C-S in mercaptooxirane (SC1CO1) 79.0, C-H in COC(=N)CNC(C)=O 99.5